## Electron affinities of radicals (computed, gas phase, 298.15 K, ±0.5 kcal/mol)

radical: anion, electron affinity (kcal/mol)
CC([NH])N: CC([NH-])N, 23.5
CC1N[C]1C(N)=O: CC1N[C-]1C(N)=O, 33.2
CC1[N]C1C(N)=O: CC1[N-]C1C(N)=O, 39.7
[O]c1cccc2cc(S)[nH]c12: [O-]c1cccc2cc(S)[nH]c12, 52.5
CC(=O)OCC(=O)S[CH]C(=O)O: CC(=O)OCC(=O)S[CH-]C(=O)O, 53.9
Oc1cccc2cc([S])[nH]c12: Oc1cccc2cc([S-])[nH]c12, 54.7
Oc1cccc2c1[N]C(S)=C2: Oc1cccc2cc(S)[n-]c12, 62.2
[CH2]C(=O)OCC(=O)SCC(=O)O: [CH2-]C(=O)OCC(=O)SCC(=O)O, 63.5
CC(=O)O[CH]C(=O)SCC(=O)O: CC(=O)O[CH-]C(=O)SCC(=O)O, 69.5
[C]#Cc1ccc2cc(C(C)(C)C)oc2c1: [C-]#Cc1ccc2cc(C(C)(C)C)oc2c1, 70.9
CC1NC1C([NH])=O: CC1NC1C([NH-])=O, 72.4
[O]C(=O)C=CP: O=C([O-])C=CP, 85.9
CC(=O)OCC(=O)SCC([O])=O: CC(=O)OCC(=O)SCC(=O)[O-], 89.8